**Calculated bond lengths and angles (gas phase, atoms numbered as in the SMILES, hydrogens last)**

CC(C)(C)CC[C@@H](Cl)Br:

{"bond": "C1-C2", "length_angstrom": 1.528}
{"bond": "C2-C3", "length_angstrom": 1.527}
{"bond": "C2-C4", "length_angstrom": 1.527}
{"bond": "C2-C5", "length_angstrom": 1.536}
{"bond": "C5-C6", "length_angstrom": 1.525}
{"bond": "C6-C7", "length_angstrom": 1.512}
{"bond": "C7-Cl8", "length_angstrom": 1.773}
{"bond": "C7-Br9", "length_angstrom": 1.944}

{"angle": "C1-C2-C3", "value_degrees": 108.9}
{"angle": "C1-C2-C4", "value_degrees": 108.8}
{"angle": "C1-C2-C5", "value_degrees": 107.6}
{"angle": "C3-C2-C4", "value_degrees": 109.6}
{"angle": "C3-C2-C5", "value_degrees": 110.8}
{"angle": "C4-C2-C5", "value_degrees": 111.1}
{"angle": "C2-C5-C6", "value_degrees": 115.3}
{"angle": "C5-C6-C7", "value_degrees": 111.9}
{"angle": "C6-C7-Cl8", "value_degrees": 111.9}
{"angle": "C6-C7-Br9", "value_degrees": 110.3}
{"angle": "Cl8-C7-Br9", "value_degrees": 109.7}

CC(C)[C@@H](Br)CCN(C)C:

{"bond": "C1-C2", "length_angstrom": 1.523}
{"bond": "C2-C3", "length_angstrom": 1.523}
{"bond": "C2-C4", "length_angstrom": 1.524}
{"bond": "C4-Br5", "length_angstrom": 1.973}
{"bond": "C4-C6", "length_angstrom": 1.518}
{"bond": "C6-C7", "length_angstrom": 1.522}
{"bond": "C7-N8", "length_angstrom": 1.456}
{"bond": "N8-C9", "length_angstrom": 1.451}
{"bond": "N8-C10", "length_angstrom": 1.451}

{"angle": "C1-C2-C3", "value_degrees": 111.2}
{"angle": "C1-C2-C4", "value_degrees": 113.8}
{"angle": "C3-C2-C4", "value_degrees": 112.1}
{"angle": "C2-C4-Br5", "value_degrees": 111.2}
{"angle": "C2-C4-C6", "value_degrees": 114.4}
{"angle": "Br5-C4-C6", "value_degrees": 108.7}
{"angle": "C4-C6-C7", "value_degrees": 113.3}
{"angle": "C6-C7-N8", "value_degrees": 112.9}
{"angle": "C7-N8-C9", "value_degrees": 110.2}
{"angle": "C7-N8-C10", "value_degrees": 111.6}
{"angle": "C9-N8-C10", "value_degrees": 109.9}

CC(C)[C@@H](Br)CCP(C)C:

{"bond": "C1-C2", "length_angstrom": 1.523}
{"bond": "C2-C3", "length_angstrom": 1.523}
{"bond": "C2-C4", "length_angstrom": 1.526}
{"bond": "C4-Br5", "length_angstrom": 1.972}
{"bond": "C4-C6", "length_angstrom": 1.519}
{"bond": "C6-C7", "length_angstrom": 1.523}
{"bond": "C7-P8", "length_angstrom": 1.845}
{"bond": "P8-C9", "length_angstrom": 1.838}
{"bond": "P8-C10", "length_angstrom": 1.836}

{"angle": "C1-C2-C3", "value_degrees": 111.0}
{"angle": "C1-C2-C4", "value_degrees": 112.1}
{"angle": "C3-C2-C4", "value_degrees": 113.7}
{"angle": "C2-C4-Br5", "value_degrees": 111.0}
{"angle": "C2-C4-C6", "value_degrees": 114.3}
{"angle": "Br5-C4-C6", "value_degrees": 109.0}
{"angle": "C4-C6-C7", "value_degrees": 113.8}
{"angle": "C6-C7-P8", "value_degrees": 112.5}
{"angle": "C7-P8-C9", "value_degrees": 99.4}
{"angle": "C7-P8-C10", "value_degrees": 98.3}
{"angle": "C9-P8-C10", "value_degrees": 98.8}